## Calculated geometry (gas phase, Å, at the energy minimum)

### O=C(Nc1ccnnc1)[C@H]1O[C@@H]2CCSC[C@@H]21, C11H13N3O2S

Rotational constants (GHz): 1.377, 0.182, 0.168

30
O=C(Nc1ccnnc1)[C@H]1O[C@@H]2CCSC[C@@H]21
H -3.47 -0.18 -1.61
H 2.35 -0.79 -0.39
O -1.78 1.13 -0.88
H 1.08 0.91 -1.58
N -3.53 -3.83 -0.43
C 2.97 1.69 1.96
H 3.86 2.00 2.50
H 2.23 1.35 2.68
N -4.51 -3.37 -1.20
C 1.93 2.57 -0.52
H -1.78 -3.47 0.56
O 0.95 -0.19 1.06
H -0.65 -1.42 0.54
C -2.44 -1.68 -0.46
H 4.08 0.85 0.30
C 1.32 1.18 -0.55
H 1.23 3.29 -0.94
S 2.31 3.19 1.14
H 3.68 -0.28 1.59
H -0.07 1.66 1.12
C -3.46 -1.19 -1.26
C -2.54 -3.03 -0.07
C -1.09 0.37 -0.23
C 2.10 0.09 0.21
N -1.34 -0.95 -0.02
C 0.18 0.86 0.43
C 3.30 0.56 1.01
H 2.83 2.58 -1.14
H -5.29 -1.79 -2.22
C -4.46 -2.10 -1.59

### CSC#CCC(C)(C)C, C8H14S

Rotational constants (GHz): 3.197, 0.528, 0.514

23
CSC#CCC(C)(C)C
C -1.82 0.09 -1.17
H -0.89 -2.03 0.28
H 0.43 1.01 -2.45
H -1.88 0.83 -0.38
H 0.59 -2.07 -2.38
H 2.21 0.93 3.83
C -0.39 -1.60 -2.33
H -0.60 -1.15 -3.30
H 0.61 1.28 -0.71
C -0.12 -0.37 1.27
C -0.14 -1.25 0.11
H -1.13 -2.38 -2.15
C -0.10 0.39 2.22
H 1.62 0.08 -1.53
C -0.43 -0.55 -1.22
H 1.73 2.50 4.52
C 1.63 1.83 3.66
C 0.62 0.52 -1.49
S -0.13 1.43 3.55
H -2.04 0.59 -2.12
H -2.59 -0.66 -1.00
H 1.96 2.33 2.76
H 0.83 -1.76 0.04

### c1nncc2c1CC[C@H](C[C@H]1C[C@H]3CCCC[C@@H]3CN1)C2, C18H27N3

Rotational constants (GHz): 1.004, 0.115, 0.112

48
c1nncc2c1CC[C@H](C[C@H]1C[C@H]3CCCC[C@@H]3CN1)C2
H -0.77 -2.13 1.85
C 2.53 4.21 -1.25
H 2.28 3.98 -2.28
H -0.00 2.54 1.39
H -1.78 -0.50 0.42
H 3.45 1.71 -1.99
C 3.84 3.52 -0.89
H 0.49 -1.78 -1.16
H -4.12 -1.06 -0.45
H 0.95 1.94 -1.38
C -3.67 -2.02 -0.73
H 1.02 0.69 2.10
H -0.09 -0.15 -1.35
C 0.14 1.77 0.62
C 1.24 2.23 -0.36
H 4.64 3.84 -1.55
C 1.03 -0.49 0.45
H -0.81 1.69 0.09
H 1.64 4.05 0.70
C -2.25 -1.78 -1.23
C 2.35 -0.00 -0.19
C -3.68 -2.91 0.48
H -2.25 -1.02 -2.01
H 3.21 -0.52 0.26
H -0.56 -3.28 0.53
N -3.83 -4.58 2.69
H -1.86 -4.18 3.00
C 0.04 -0.95 -0.62
C -4.84 -3.58 0.89
N -4.92 -4.38 1.94
C -1.33 -1.36 -0.09
H 1.25 -1.35 1.10
C 3.68 2.00 -0.95
H -4.30 -2.44 -1.50
H 0.47 4.23 -0.59
H 2.65 5.30 -1.18
H 4.61 1.50 -0.68
C 1.41 3.74 -0.33
C 2.55 1.51 -0.05
C -1.22 -2.50 0.93
H 2.36 -0.26 -1.25
H -1.87 -2.70 -1.69
H 4.14 3.80 0.13
N 0.40 0.51 1.31
C -2.55 -3.12 1.25
C -2.71 -3.98 2.35
H -5.76 -3.47 0.33
H 2.82 1.74 0.99

### CN(C)C[C@H](O)CF, C5H12FNO

Rotational constants (GHz): 3.339, 1.089, 1.000

20
CN(C)C[C@H](O)CF
H 0.21 -2.45 -0.12
H 1.85 -2.12 -0.72
H 2.57 -1.25 1.34
C -0.79 0.84 -0.82
F -3.06 1.00 -0.21
H -1.10 -0.59 0.77
H -1.74 2.45 0.23
H 1.07 1.20 -1.03
N 0.96 -0.49 0.24
C 0.86 -1.69 -0.58
C -0.34 0.13 0.45
H -0.23 0.88 1.23
O 0.26 1.65 -1.32
H 1.70 0.08 2.11
C -1.96 1.75 -0.57
C 1.58 -0.82 1.52
H 0.46 -1.44 -1.56
H -1.09 0.10 -1.58
H 0.99 -1.54 2.09
H -2.21 2.31 -1.48

### C#C/C=C/[C@H](C=O)c1ccco1, C10H8O2

Rotational constants (GHz): 1.482, 0.543, 0.413

20
C#C/C=C/[C@H](C=O)c1ccco1
H 1.69 -0.58 -0.43
C 0.01 2.75 1.63
C -2.30 -1.87 -3.57
C 0.77 -0.57 0.15
O 1.51 1.10 1.73
C -0.28 -1.22 -2.02
C 0.57 0.75 0.81
H 0.06 -1.68 1.95
O 1.81 -2.43 1.28
H -3.12 -2.14 -4.20
H -1.23 1.71 0.05
H -0.50 3.68 1.82
C 0.89 -1.65 1.22
H -1.38 -0.93 -0.26
H 0.70 -1.21 -2.49
H 1.80 2.74 2.96
C -1.38 -1.57 -2.85
C -0.37 1.72 0.71
C 1.15 2.32 2.22
C -0.40 -0.91 -0.73